## Geometry, computed (gas phase, Å, at the energy minimum)

### CC(C)CS(=O)(=O)NCC(C)(C)C, C9H21NO2S

34
C9H21NO2S
C -3.21 1.26 -1.24
H -2.71 2.17 -1.59
C -2.97 -0.93 -0.08
H -2.38 1.30 1.39
C -2.23 0.33 -0.54
H -0.45 -1.94 -0.95
H 1.50 1.13 -0.39
H -1.60 -0.45 -2.46
H -3.68 0.78 -2.10
O 1.93 -2.21 -1.28
C 2.21 0.91 2.09
H -1.11 1.96 0.36
N -0.16 -0.97 -1.00
H 2.28 0.57 3.12
C -1.61 1.04 0.66
C -1.14 -0.03 -1.55
C 3.36 -1.20 1.36
S 1.40 -0.89 -1.48
C 2.11 0.23 -0.31
C 2.17 -0.28 1.13
H 3.10 0.46 -0.70
O 1.50 -0.25 -2.76
H -3.38 -1.47 -0.93
H -3.79 -0.67 0.59
H 3.09 1.52 1.88
H 4.29 -0.65 1.21
H -4.01 1.57 -0.55
H -2.30 -1.60 0.47
H 1.33 1.53 1.99
H -0.61 0.87 -1.85
H -0.88 0.40 1.16
H 3.35 -2.04 0.67
H 1.25 -0.84 1.32
H 3.36 -1.58 2.38

Rotational constants (GHz): 0.952, 0.455, 0.368

### CC(C)CS(=O)(=O)NCO, C5H13NO3S

23
C5H13NO3S
H -0.09 -1.78 2.62
H -1.40 -0.15 3.81
H 1.42 -0.21 -3.25
C -0.60 0.17 3.15
S 0.64 -0.57 0.94
H -1.06 -1.07 -0.57
O 1.32 -1.78 0.63
O 0.50 0.48 3.96
O 1.38 0.63 1.23
H -0.94 1.04 2.59
C 0.17 0.41 -1.61
H -1.61 0.23 -2.82
N -0.36 -0.90 2.20
C 0.98 -0.65 -2.36
H 1.77 -1.07 -1.75
H 1.18 0.83 3.38
H -0.45 1.43 -3.41
H 0.33 -1.47 -2.67
H 0.84 1.21 -1.29
C -0.50 -0.16 -0.36
H -1.46 1.79 -2.00
C -0.90 1.00 -2.51
H -1.18 0.57 0.08

Rotational constants (GHz): 2.309, 0.661, 0.600

### CCCNS(=O)(=O)CBr, C4H10BrNO2S

19
C4H10BrNO2S
H 1.20 1.30 -2.18
H -2.50 0.94 0.90
C -2.55 -0.08 1.27
H -0.86 0.83 -1.05
C 0.08 0.57 -0.54
O -0.96 -1.96 2.13
H 2.83 1.08 -0.30
H 0.32 1.37 0.17
O -0.36 0.44 2.44
C 1.20 0.41 -1.55
C 2.56 0.21 -0.90
H 3.33 0.07 -1.65
H -0.33 -1.48 -0.29
H -3.13 -0.14 2.18
H 0.96 -0.44 -2.20
S -0.89 -0.62 1.65
Br -3.38 -1.18 -0.07
N -0.08 -0.66 0.24
H 2.56 -0.66 -0.25

Rotational constants (GHz): 1.411, 0.571, 0.459

### CCCNS(=O)(=O)CC(C)=O, C6H13NO3S

24
C6H13NO3S
C 0.58 -1.62 -1.16
H -2.16 0.94 3.22
H 2.44 -1.90 -3.29
H 0.50 1.06 0.15
C -1.95 1.63 1.19
O 0.65 0.43 -2.33
O 2.24 -0.78 0.63
H -2.07 2.69 3.07
H -1.78 -0.52 1.15
H 1.02 -2.61 -1.22
H -0.62 1.71 2.88
O 0.22 -2.04 1.37
H -1.74 0.24 -0.45
N 0.05 0.32 0.68
C -1.41 0.34 0.59
H 2.92 -0.18 -3.31
C 1.21 -0.63 -2.11
H 3.23 -1.21 -1.88
S 0.85 -1.08 0.52
C -1.68 1.75 2.68
C 2.54 -0.99 -2.69
H -3.03 1.66 0.99
H -0.50 -1.68 -1.32
H -1.52 2.48 0.65

Rotational constants (GHz): 1.581, 0.620, 0.515

### CCCNS(=O)(=O)CC(C)C, C7H17NO2S

28
C7H17NO2S
C 1.58 2.79 2.80
H 2.78 1.00 2.95
H 0.73 -0.89 -1.25
N 0.68 1.33 0.27
C -0.73 -2.63 -2.62
H 0.31 -2.95 -2.48
H -1.34 -3.52 -2.75
H 0.35 2.28 0.34
C -2.69 -1.43 -1.62
H -1.12 -2.41 -0.52
H -2.81 -0.82 -2.51
H 2.11 -0.04 0.85
C -1.22 -1.81 -1.43
H 0.61 3.11 2.43
H -0.78 -2.05 -3.54
C 1.83 1.31 2.50
H -0.46 0.13 -2.07
H 1.60 2.97 3.87
H 1.04 0.70 2.94
O -1.75 1.09 0.14
H -3.29 -2.33 -1.74
H 2.35 3.41 2.34
S -0.57 0.29 0.25
C 1.90 1.01 1.01
O -0.43 -0.66 1.31
C -0.32 -0.59 -1.27
H -3.07 -0.87 -0.77
H 2.71 1.58 0.55

Rotational constants (GHz): 2.262, 0.477, 0.443

### CCCNS(=O)(=O)CCC, C6H15NO2S

25
C6H15NO2S
H 2.72 -2.16 -2.04
H -2.53 1.25 1.04
H 2.51 -0.36 -0.30
H -1.36 -0.86 0.49
C -0.99 -0.21 1.29
H 2.85 0.86 -1.51
H -4.05 0.34 2.82
O 0.76 2.37 -0.82
H -3.65 -0.92 1.65
H -0.58 -0.85 2.07
H -2.85 -0.89 3.22
H 4.20 -1.20 -1.94
C 2.41 -0.13 -1.36
H 0.44 -1.02 -1.55
H -1.75 1.29 2.62
C -3.23 -0.26 2.42
H 0.79 0.22 -2.76
H 3.07 -0.94 -3.26
S 0.03 1.14 -0.80
H 0.48 1.30 1.34
C -2.14 0.62 1.84
C 0.94 -0.07 -1.72
O -1.32 1.07 -1.27
N 0.11 0.58 0.74
C 3.14 -1.17 -2.20

Rotational constants (GHz): 2.097, 0.575, 0.517